## Calculated reaction energies (gas phase, 298.15 K, ±0.9 kcal/mol)

reaction	heat of reaction (kcal/mol)	Gibbs energy of reaction (kcal/mol)
N#CCOc1cccc(-c2ccccc2)c1 + water, O ⇌ NC(=O)COc1cccc(-c2ccccc2)c1	-22.6	-11.0